# Computed conformers (isolated molecules, atoms numbered as in the SMILES, hydrogens last, from a machine-learned potential, ±0.4 kJ/mol)

## C#C[C@H]1CC[C@@H](O)[C@@H](CC)C1

| conformer | shape | energy above the lowest (kJ/mol) |
| --- | --- | --- |
| 1 | C5-C6-O7-H19 -58°; C6-C8-C9-C10 -58°; C2 on C3 equatorial; O7 on C6 axial; C9 on C8 equatorial | 0.0 |
| 2 | C5-C6-O7-H19 -176°; C6-C8-C9-C10 -168°; C2 on C3 equatorial; O7 on C6 axial; C9 on C8 equatorial | 0.5 |
| 3 | C5-C6-O7-H19 -55°; C6-C8-C9-C10 79°; C2 on C3 equatorial; O7 on C6 axial; C9 on C8 equatorial | 8.2 |
| 4 | C5-C6-O7-H19 -47°; C6-C8-C9-C10 -58° | 25.6 |
| 5 | C5-C6-O7-H19 -172°; C6-C8-C9-C10 -166° | 25.8 |

## C#C[C@H]1CC[C@H](OC)CN1

| conformer | shape | energy above the lowest (kJ/mol) |
| --- | --- | --- |
| 1 | C5-C6-O7-C8 162°; C2 on C3 equatorial; O7 on C6 equatorial | 0.0 |
| 2 | C5-C6-O7-C8 166°; C2 on C3 equatorial; O7 on C6 equatorial | 4.0 |
| 3 | C5-C6-O7-C8 -69°; C2 on C3 equatorial; O7 on C6 equatorial | 11.4 |
| 4 | C5-C6-O7-C8 69° | 21.3 |
| 5 | C5-C6-O7-C8 161° | 21.6 |

## C#C[C@H]1CC[C@H](P(C)C)[C@H]2SCOC[C@@H]21

| conformer | shape | energy above the lowest (kJ/mol) |
| --- | --- | --- |
| 1 | C5-C6-P7-C8 146°; C2 on C3 equatorial; P7 on C6 equatorial; S11 on C10 equatorial; C14 on C15 equatorial; C6 on C10 equatorial; C3 on C15 equatorial | 0.0 |
| 2 | C5-C6-P7-C8 -64°; C2 on C3 equatorial; P7 on C6 equatorial; S11 on C10 equatorial; C14 on C15 equatorial; C6 on C10 equatorial; C3 on C15 equatorial | 0.7 |
| 3 | C5-C6-P7-C8 161°; C2 on C3 equatorial; P7 on C6 equatorial; S11 on C10 equatorial; C14 on C15 equatorial; C6 on C10 equatorial; C3 on C15 equatorial | 5.1 |
| 4 | C5-C6-P7-C8 74° | 17.9 |
| 5 | C5-C6-P7-C8 -51° | 21.4 |

## C#C[C@H]1CC[C@H](P(C)C)[C@@H]2SCOC[C@H]21

| conformer | shape | energy above the lowest (kJ/mol) |
| --- | --- | --- |
| 1 | C5-C6-P7-C8 144°; C2 on C3 axial; P7 on C6 axial; S11 on C10 equatorial; C14 on C15 equatorial; C6 on C10 equatorial; C3 on C15 equatorial | 0.0 |
| 2 | C5-C6-P7-C8 -106°; C2 on C3 axial; P7 on C6 axial; S11 on C10 equatorial; C14 on C15 equatorial; C6 on C10 equatorial; C3 on C15 equatorial | 12.9 |
| 3 | C5-C6-P7-C8 38° | 18.4 |
| 4 | C5-C6-P7-C8 169° | 19.9 |
| 5 | C5-C6-P7-C8 65° | 26.5 |